Bond lengths and angles (calculated, gas phase, atoms numbered as in the SMILES, hydrogens last)

CC[C@]1(CSC2CCCCCCC2)C[C@H](C(N)=O)C[C@@]2(Cl)SC[C@H]12

bond: length (Å)
C1-C2: 1.526
C2-C3: 1.540
C3-C4: 1.542
C4-S5: 1.812
S5-C6: 1.829
C6-C7: 1.532
C7-C8: 1.527
C8-C9: 1.536
C9-C10: 1.528
C10-C11: 1.530
C11-C12: 1.533
C12-C13: 1.541
C3-C14: 1.549
C14-C15: 1.554
C15-C16: 1.518
C16-N17: 1.360
C16=O18: 1.219
C15-C19: 1.561
C19-C20: 1.507
C20-Cl21: 1.828
C20-S22: 1.824
S22-C23: 1.848
C23-C24: 1.532
C24-C3: 1.528
C13-C6: 1.532
C24-C20: 1.527

angle: value (degrees)
C1-C2-C3: 115.4
C2-C3-C4: 107.2
C2-C3-C14: 110.4
C2-C3-C24: 111.5
C4-C3-C14: 112.1
C4-C3-C24: 109.5
C14-C3-C24: 106.2
C3-C4-S5: 119.0
C4-S5-C6: 104.2
S5-C6-C7: 103.7
S5-C6-C13: 112.3
C7-C6-C13: 115.4
C6-C7-C8: 114.8
C7-C8-C9: 113.5

COCc1ncccc1[S@](C)=O

bond: length (Å)
C1-O2: 1.412
O2-C3: 1.413
C3-C4: 1.500
C4:N5: 1.336
N5:C6: 1.336
C6:C7: 1.389
C7:C8: 1.387
C8:C9: 1.386
C9-S10: 1.800
S10-C11: 1.800
S10=O12: 1.483
C9:C4: 1.397

angle: value (degrees)
C1-O2-C3: 111.3
O2-C3-C4: 108.9
C3-C4-N5: 116.5
C3-C4-C9: 121.4
N5-C4-C9: 122.1
C4-N5-C6: 118.0
N5-C6-C7: 123.7
C6-C7-C8: 118.4
C7-C8-C9: 118.2
C8-C9-S10: 117.4
C8-C9-C4: 119.6
S10-C9-C4: 122.8
C9-S10-C11: 96.4
C9-S10-O12: 105.8